Tautomers, computed (gas phase, 298.15 K, ±0.6 kcal/mol)

tautomer A,tautomer B,ΔH (A to B) (kcal/mol),ΔG (A to B) (kcal/mol)
COCOc1cccc(O)c1,COCOC1=CC=CC(=O)C1,14.9,14.2
COCOc1cccc(OC(C)=O)c1,C=C(O)Oc1cccc(OCOC)c1,24.4,24.9
COc1cccc(OCC(=O)O)c1,COc1cccc(OC=C(O)O)c1,22.8,22.3
COc1cccc(OCC(N)=O)c1,COc1cccc(OC=C(N)O)c1,24.2,24.0
COc1cccc(OCC(N)=O)c1,COc1cccc(OCC(=N)O)c1,12.2,12.2
COc1cccc(OCC=O)c1,COc1cccc(OC=CO)c1,5.0,5.0
COc1cccc(OCNC(C)=O)c1,C=C(O)NCOc1cccc(OC)c1,26.7,27.1
COc1cccc(OCNC(C)=O)c1,COc1cccc(OCN=C(C)O)c1,12.7,13.3
CS(=O)(=O)COc1cccc(C(N)=O)c1,CS(=O)(=O)COc1cccc(C(=N)O)c1,12.6,12.9
CS(=O)(=O)COc1cccc(O)c1,CS(=O)(=O)COC1=CC=CC(=O)C1,15.9,15.2